Bonds broken and formed (computed, gas phase, 298.15 K, bond dissociation enthalpies in kcal/mol, ±0.5 kcal/mol)

CC(C)(C)C(=O)O + hydrogen sulfide, S -> CC(C)(C)S + formic acid, O=CO; broken C-C in CC(C)(C)C(=O)O 89.4, S-H in hydrogen sulfide, S 90.9; formed C-S in CC(C)(C)S 73.0, C-H in formic acid, O=CO 98.4; ΔH 180.3 - 171.4 = 8.9 kcal/mol

CC(C)(C)C(C)(C)C + bromine, BrBr -> CC(C)(C)C(C)(C)Br + bromomethane, CBr; broken C-C in CC(C)(C)C(C)(C)C 84.8, Br-Br in bromine, BrBr 46.0; formed C-Br in CC(C)(C)C(C)(C)Br 69.6, C-Br in bromomethane, CBr 70.2; ΔH 130.8 - 139.8 = -9.0 kcal/mol